Calculated tautomeric equilibria (isolated molecules, 298.15 K, from a machine-learned potential, ±1.9 kJ/mol)

tautomer A	tautomer B	ΔH (A to B) (kJ/mol)	ΔG (A to B) (kJ/mol)	B at equilibrium (%)
C=CC1=CNC(=CC)N=C1	C=Cc1cnc(CC)nc1	-91.6	-91.0	>99